# Calculated geometry (isolated molecules, Å, at the energy minimum)

19
C8H7NO3
H -0.67 3.15 -2.69
C -0.40 -1.38 1.28
C 1.41 -3.75 1.25
C -1.06 2.44 -0.72
H -0.74 -2.06 2.04
H -1.81 0.39 1.36
H 0.18 4.01 -1.41
H -1.56 4.28 -1.63
O -1.96 2.38 0.06
H 2.67 -2.29 0.45
C -0.18 0.35 -0.07
C -0.96 -0.10 0.93
C 1.66 -2.67 0.30
C -0.76 3.55 -1.68
H 1.61 -3.07 -0.71
O 0.81 -0.51 -0.38
C 0.66 -1.58 0.47
N 1.21 -4.60 2.00
O -0.11 1.46 -0.86

Structure: CC(=O)Oc1ccc(CC#N)o1

20
C7H9NO3
H -0.94 0.88 -4.02
C 0.40 -1.49 1.37
H 1.24 -2.11 -0.65
O -0.58 0.34 0.55
H 0.51 1.81 -3.69
H -0.51 2.10 2.71
C -0.92 0.12 2.95
O 1.12 -1.10 -2.81
H -2.00 0.26 2.84
C 0.46 -0.10 -2.77
C -0.35 -0.41 1.68
C 0.05 -0.30 -0.46
H 0.59 0.42 -4.81
H 0.73 -2.25 2.05
C 0.13 0.81 -3.91
N -0.36 1.39 3.41
C 0.67 -1.43 -0.04
H 0.64 1.30 3.51
O -0.12 0.37 -1.62
H -0.77 -0.63 3.72

Structure: CC(=O)Oc1ccc(CN)o1